# Bond lengths and angles, computed (isolated molecules, atoms numbered as in the SMILES, hydrogens last)

## C/C(=C\[C@@H]1CO1)c1ccc(C#N)cc1

{"bond": "C1-C2", "length_angstrom": 1.504}
{"bond": "C2=C3", "length_angstrom": 1.343}
{"bond": "C3-C4", "length_angstrom": 1.471}
{"bond": "C4-C5", "length_angstrom": 1.467}
{"bond": "C5-O6", "length_angstrom": 1.423}
{"bond": "C2-C7", "length_angstrom": 1.481}
{"bond": "C7:C8", "length_angstrom": 1.400}
{"bond": "C8:C9", "length_angstrom": 1.385}
{"bond": "C9:C10", "length_angstrom": 1.396}
{"bond": "C10-C11", "length_angstrom": 1.434}
{"bond": "C11#N12", "length_angstrom": 1.158}
{"bond": "C10:C13", "length_angstrom": 1.394}
{"bond": "C13:C14", "length_angstrom": 1.387}
{"bond": "O6-C4", "length_angstrom": 1.439}
{"bond": "C14:C7", "length_angstrom": 1.399}
{"bond": "C1-H15", "length_angstrom": 1.091}
{"bond": "C1-H16", "length_angstrom": 1.090}
{"bond": "C1-H17", "length_angstrom": 1.085}
{"bond": "C3-H18", "length_angstrom": 1.084}
{"bond": "C4-H19", "length_angstrom": 1.081}
{"bond": "C5-H20", "length_angstrom": 1.083}
{"bond": "C5-H21", "length_angstrom": 1.083}
{"bond": "C8-H22", "length_angstrom": 1.080}
{"bond": "C9-H23", "length_angstrom": 1.080}
{"bond": "C13-H24", "length_angstrom": 1.080}
{"bond": "C14-H25", "length_angstrom": 1.080}

{"angle": "C1-C2-C3", "value_degrees": 123.8}
{"angle": "C1-C2-C7", "value_degrees": 116.5}
{"angle": "C3-C2-C7", "value_degrees": 119.7}
{"angle": "C2-C3-C4", "value_degrees": 126.7}
{"angle": "C3-C4-C5", "value_degrees": 120.1}
{"angle": "C3-C4-O6", "value_degrees": 114.8}
{"angle": "C5-C4-O6", "value_degrees": 58.6}
{"angle": "C4-C5-O6", "value_degrees": 59.7}
{"angle": "C5-O6-C4", "value_degrees": 61.7}
{"angle": "C2-C7-C8", "value_degrees": 121.3}
{"angle": "C2-C7-C14", "value_degrees": 120.5}
{"angle": "C8-C7-C14", "value_degrees": 118.1}
{"angle": "C7-C8-C9", "value_degrees": 121.2}
{"angle": "C8-C9-C10", "value_degrees": 119.8}

## C/C(=C\[C@@H]1CO1)c1ccc(C(F)(F)F)cc1

{"bond": "C1-C2", "length_angstrom": 1.504}
{"bond": "C2=C3", "length_angstrom": 1.343}
{"bond": "C3-C4", "length_angstrom": 1.471}
{"bond": "C4-C5", "length_angstrom": 1.467}
{"bond": "C5-O6", "length_angstrom": 1.424}
{"bond": "C2-C7", "length_angstrom": 1.482}
{"bond": "C7:C8", "length_angstrom": 1.401}
{"bond": "C8:C9", "length_angstrom": 1.385}
{"bond": "C9:C10", "length_angstrom": 1.393}
{"bond": "C10-C11", "length_angstrom": 1.498}
{"bond": "C11-F12", "length_angstrom": 1.336}
{"bond": "C11-F13", "length_angstrom": 1.339}
{"bond": "C11-F14", "length_angstrom": 1.342}
{"bond": "C10:C15", "length_angstrom": 1.387}
{"bond": "C15:C16", "length_angstrom": 1.390}
{"bond": "O6-C4", "length_angstrom": 1.439}
{"bond": "C16:C7", "length_angstrom": 1.397}
{"bond": "C1-H17", "length_angstrom": 1.091}
{"bond": "C1-H18", "length_angstrom": 1.085}
{"bond": "C1-H19", "length_angstrom": 1.090}
{"bond": "C3-H20", "length_angstrom": 1.084}
{"bond": "C4-H21", "length_angstrom": 1.081}
{"bond": "C5-H22", "length_angstrom": 1.083}
{"bond": "C5-H23", "length_angstrom": 1.083}
{"bond": "C8-H24", "length_angstrom": 1.081}
{"bond": "C9-H25", "length_angstrom": 1.081}
{"bond": "C15-H26", "length_angstrom": 1.080}
{"bond": "C16-H27", "length_angstrom": 1.080}

{"angle": "C1-C2-C3", "value_degrees": 123.8}
{"angle": "C1-C2-C7", "value_degrees": 116.5}
{"angle": "C3-C2-C7", "value_degrees": 119.7}
{"angle": "C2-C3-C4", "value_degrees": 126.8}
{"angle": "C3-C4-C5", "value_degrees": 120.1}
{"angle": "C3-C4-O6", "value_degrees": 115.0}
{"angle": "C5-C4-O6", "value_degrees": 58.7}
{"angle": "C4-C5-O6", "value_degrees": 59.7}
{"angle": "C5-O6-C4", "value_degrees": 61.7}
{"angle": "C2-C7-C8", "value_degrees": 121.3}
{"angle": "C2-C7-C16", "value_degrees": 120.7}
{"angle": "C8-C7-C16", "value_degrees": 118.1}
{"angle": "C7-C8-C9", "value_degrees": 121.1}
{"angle": "C8-C9-C10", "value_degrees": 119.9}

## C/C(=C/C=O)C(C)(C)C

{"bond": "C1-C2", "length_angstrom": 1.504}
{"bond": "C2=C3", "length_angstrom": 1.350}
{"bond": "C3-C4", "length_angstrom": 1.466}
{"bond": "C4=O5", "length_angstrom": 1.215}
{"bond": "C2-C6", "length_angstrom": 1.533}
{"bond": "C6-C7", "length_angstrom": 1.533}
{"bond": "C6-C8", "length_angstrom": 1.534}
{"bond": "C6-C9", "length_angstrom": 1.534}
{"bond": "C1-H10", "length_angstrom": 1.090}
{"bond": "C1-H11", "length_angstrom": 1.087}
{"bond": "C1-H12", "length_angstrom": 1.090}
{"bond": "C3-H13", "length_angstrom": 1.084}
{"bond": "C4-H14", "length_angstrom": 1.098}
{"bond": "C7-H15", "length_angstrom": 1.089}
{"bond": "C7-H16", "length_angstrom": 1.090}
{"bond": "C7-H17", "length_angstrom": 1.089}
{"bond": "C8-H18", "length_angstrom": 1.091}
{"bond": "C8-H19", "length_angstrom": 1.090}
{"bond": "C8-H20", "length_angstrom": 1.087}
{"bond": "C9-H21", "length_angstrom": 1.091}
{"bond": "C9-H22", "length_angstrom": 1.090}
{"bond": "C9-H23", "length_angstrom": 1.087}

{"angle": "C1-C2-C3", "value_degrees": 116.9}
{"angle": "C1-C2-C6", "value_degrees": 117.8}
{"angle": "C3-C2-C6", "value_degrees": 125.4}
{"angle": "C2-C3-C4", "value_degrees": 129.5}
{"angle": "C3-C4-O5", "value_degrees": 121.7}
{"angle": "C2-C6-C7", "value_degrees": 111.8}
{"angle": "C2-C6-C8", "value_degrees": 110.4}
{"angle": "C2-C6-C9", "value_degrees": 110.2}
{"angle": "C7-C6-C8", "value_degrees": 106.7}
{"angle": "C7-C6-C9", "value_degrees": 106.8}
{"angle": "C8-C6-C9", "value_degrees": 110.8}

## C/C(=C\C=O)C(C)(C)C

{"bond": "C1-C2", "length_angstrom": 1.506}
{"bond": "C2=C3", "length_angstrom": 1.347}
{"bond": "C3-C4", "length_angstrom": 1.465}
{"bond": "C4=O5", "length_angstrom": 1.215}
{"bond": "C2-C6", "length_angstrom": 1.524}
{"bond": "C6-C7", "length_angstrom": 1.526}
{"bond": "C6-C8", "length_angstrom": 1.533}
{"bond": "C6-C9", "length_angstrom": 1.535}
{"bond": "C1-H10", "length_angstrom": 1.091}
{"bond": "C1-H11", "length_angstrom": 1.084}
{"bond": "C1-H12", "length_angstrom": 1.088}
{"bond": "C3-H13", "length_angstrom": 1.080}
{"bond": "C4-H14", "length_angstrom": 1.100}
{"bond": "C7-H15", "length_angstrom": 1.090}
{"bond": "C7-H16", "length_angstrom": 1.090}
{"bond": "C7-H17", "length_angstrom": 1.089}
{"bond": "C8-H18", "length_angstrom": 1.089}
{"bond": "C8-H19", "length_angstrom": 1.090}
{"bond": "C8-H20", "length_angstrom": 1.091}
{"bond": "C9-H21", "length_angstrom": 1.090}
{"bond": "C9-H22", "length_angstrom": 1.089}
{"bond": "C9-H23", "length_angstrom": 1.090}

{"angle": "C1-C2-C3", "value_degrees": 122.6}
{"angle": "C1-C2-C6", "value_degrees": 115.9}
{"angle": "C3-C2-C6", "value_degrees": 121.5}
{"angle": "C2-C3-C4", "value_degrees": 125.7}
{"angle": "C3-C4-O5", "value_degrees": 122.5}
{"angle": "C2-C6-C7", "value_degrees": 112.7}
{"angle": "C2-C6-C8", "value_degrees": 109.7}
{"angle": "C2-C6-C9", "value_degrees": 108.9}
{"angle": "C7-C6-C8", "value_degrees": 108.3}
{"angle": "C7-C6-C9", "value_degrees": 108.0}
{"angle": "C8-C6-C9", "value_degrees": 109.2}

## C/C(=C/C=O)CC#N

{"bond": "C1-C2", "length_angstrom": 1.496}
{"bond": "C2=C3", "length_angstrom": 1.344}
{"bond": "C3-C4", "length_angstrom": 1.472}
{"bond": "C4=O5", "length_angstrom": 1.214}
{"bond": "C2-C6", "length_angstrom": 1.511}
{"bond": "C6-C7", "length_angstrom": 1.464}
{"bond": "C7#N8", "length_angstrom": 1.156}
{"bond": "C1-H9", "length_angstrom": 1.092}
{"bond": "C1-H10", "length_angstrom": 1.086}
{"bond": "C1-H11", "length_angstrom": 1.090}
{"bond": "C3-H12", "length_angstrom": 1.083}
{"bond": "C4-H13", "length_angstrom": 1.103}
{"bond": "C6-H14", "length_angstrom": 1.086}
{"bond": "C6-H15", "length_angstrom": 1.093}

{"angle": "C1-C2-C3", "value_degrees": 121.1}
{"angle": "C1-C2-C6", "value_degrees": 116.4}
{"angle": "C3-C2-C6", "value_degrees": 122.5}
{"angle": "C2-C3-C4", "value_degrees": 126.8}
{"angle": "C3-C4-O5", "value_degrees": 125.9}
{"angle": "C2-C6-C7", "value_degrees": 112.3}
{"angle": "C6-C7-N8", "value_degrees": 179.2}